Acidities of CS(=O)(=O)c1ccc2c(CN)c[nH]c2c1 (computed, isolated molecules, 298.15 K, ±0.6 kcal/mol)

ion formed: atom; deprotonation enthalpy (kcal/mol)
CS(=O)(=O)c1ccc2c(CN)c[n-]c2c1: N; 334.6
[CH2-]S(=O)(=O)c1ccc2c(CN)c[nH]c2c1: C; 364.7
CS(=O)(=O)c1ccc2c(C[NH-])c[nH]c2c1: N; 385.6